Bond dissociation enthalpy by substituent (computed, isolated molecules, 298.15 K, ±1.8 kJ/mol):

{"substituent": "H", "molecule": "CCCC1CCC1", "product": "[CH2]C + [CH2]C1CCC1", "bond_dissociation_enthalpy_kj_per_mol": 366.9}
{"substituent": "aminomethyl", "molecule": "NCCCCC1CCC1", "product": "[CH2]CCN + [CH2]C1CCC1", "bond_dissociation_enthalpy_kj_per_mol": 368.0}
{"substituent": "cyclobutyl", "molecule": "C1CC(CCCC2CCC2)C1", "product": "[CH2]C1CCC1 + [CH2]CC1CCC1", "bond_dissociation_enthalpy_kj_per_mol": 369.2}
{"substituent": "chloro", "molecule": "ClCCCC1CCC1", "product": "[CH2]CCl + [CH2]C1CCC1", "bond_dissociation_enthalpy_kj_per_mol": 369.6}
{"substituent": "4-pyridyl", "molecule": "c1cc(CCCC2CCC2)ccn1", "product": "[CH2]Cc1ccncc1 + [CH2]C1CCC1", "bond_dissociation_enthalpy_kj_per_mol": 373.0}
{"substituent": "fluoro", "molecule": "FCCCC1CCC1", "product": "[CH2]CF + [CH2]C1CCC1", "bond_dissociation_enthalpy_kj_per_mol": 373.9}

{"substituent": "4-nitrophenyl", "molecule": "O=C(Cc1ccc([N+](=O)[O-])cc1)CC(O)Cl", "product": "O=C([CH]c1ccc([N+](=O)[O-])cc1)CC(O)Cl + [H]", "bond_dissociation_enthalpy_kj_per_mol": 352.2}
{"substituent": "4-methoxyphenyl", "molecule": "COc1ccc(CC(=O)CC(O)Cl)cc1", "product": "COc1ccc([CH]C(=O)CC(O)Cl)cc1 + [H]", "bond_dissociation_enthalpy_kj_per_mol": 354.2}
{"substituent": "cyano", "molecule": "N#CCC(=O)CC(O)Cl", "product": "N#C[CH]C(=O)CC(O)Cl + [H]", "bond_dissociation_enthalpy_kj_per_mol": 380.8}
{"substituent": "2-hydroxyethyl", "molecule": "O=C(CCCO)CC(O)Cl", "product": "O=C([CH]CCO)CC(O)Cl + [H]", "bond_dissociation_enthalpy_kj_per_mol": 383.6}
{"substituent": "methoxymethyl", "molecule": "COCCC(=O)CC(O)Cl", "product": "COC[CH]C(=O)CC(O)Cl + [H]", "bond_dissociation_enthalpy_kj_per_mol": 395.8}
{"substituent": "H", "molecule": "CC(=O)CC(O)Cl", "product": "[CH2]C(=O)CC(O)Cl + [H]", "bond_dissociation_enthalpy_kj_per_mol": 403.0}

{"substituent": "tert-butyl", "molecule": "CC(C)(C)c1cccc(C(C)(C)C)c1", "product": "CC(C)(C)c1[c]ccc(C(C)(C)C)c1 + [H]", "bond_dissociation_enthalpy_kj_per_mol": 466.8}
{"substituent": "methylthio", "molecule": "CSc1cccc(C(C)(C)C)c1", "product": "CSc1[c]ccc(C(C)(C)C)c1 + [H]", "bond_dissociation_enthalpy_kj_per_mol": 467.2}
{"substituent": "cyclopropyl", "molecule": "CC(C)(C)c1cccc(C2CC2)c1", "product": "CC(C)(C)c1cc[c]c(C2CC2)c1 + [H]", "bond_dissociation_enthalpy_kj_per_mol": 470.0}
{"substituent": "4-chlorophenyl", "molecule": "CC(C)(C)c1cccc(-c2ccc(Cl)cc2)c1", "product": "CC(C)(C)c1cc[c]c(-c2ccc(Cl)cc2)c1 + [H]", "bond_dissociation_enthalpy_kj_per_mol": 472.1}
{"substituent": "methoxy", "molecule": "COc1cccc(C(C)(C)C)c1", "product": "COc1[c]ccc(C(C)(C)C)c1 + [H]", "bond_dissociation_enthalpy_kj_per_mol": 472.2}
{"substituent": "H", "molecule": "CC(C)(C)c1ccccc1", "product": "CC(C)(C)c1cc[c]cc1 + [H]", "bond_dissociation_enthalpy_kj_per_mol": 472.6}
{"substituent": "acetamido", "molecule": "CC(=O)Nc1cccc(C(C)(C)C)c1", "product": "CC(=O)Nc1[c]ccc(C(C)(C)C)c1 + [H]", "bond_dissociation_enthalpy_kj_per_mol": 473.7}
{"substituent": "chloromethyl", "molecule": "CC(C)(C)c1cccc(CCl)c1", "product": "CC(C)(C)c1cc[c]c(CCl)c1 + [H]", "bond_dissociation_enthalpy_kj_per_mol": 474.5}
{"substituent": "amino", "molecule": "CC(C)(C)c1cccc(N)c1", "product": "CC(C)(C)c1cc[c]c(N)c1 + [H]", "bond_dissociation_enthalpy_kj_per_mol": 474.7}
{"substituent": "formyl", "molecule": "CC(C)(C)c1cccc(C=O)c1", "product": "CC(C)(C)c1cc[c]c(C=O)c1 + [H]", "bond_dissociation_enthalpy_kj_per_mol": 475.6}
{"substituent": "acetoxy", "molecule": "CC(=O)Oc1cccc(C(C)(C)C)c1", "product": "CC(=O)Oc1[c]ccc(C(C)(C)C)c1 + [H]", "bond_dissociation_enthalpy_kj_per_mol": 477.9}
{"substituent": "fluoro", "molecule": "CC(C)(C)c1cccc(F)c1", "product": "CC(C)(C)c1cc[c]c(F)c1 + [H]", "bond_dissociation_enthalpy_kj_per_mol": 483.4}